Relaxed molecules: calculated positions (Å); atoms in no particular order

Positions:
H1 -1.404 0.158 -1.846
F2 -1.240 -4.539 2.717
H3 2.308 2.171 -1.412
H4 1.895 -1.796 1.075
C5 -0.841 -3.570 1.874
C6 0.290 1.535 -2.005
C7 -0.662 2.695 0.210
H8 -2.286 1.307 -0.037
H9 -2.776 -3.395 0.987
H10 -2.053 -1.603 -0.563
H11 -0.967 0.683 0.916
H12 1.161 3.779 -0.166
H13 -1.106 3.339 -0.549
C14 0.470 -3.142 1.917
C15 1.633 0.364 -0.377
C16 -0.611 0.573 -1.224
C17 1.395 1.776 -0.969
C18 0.869 -2.132 1.046
H19 0.682 1.036 -2.894
H20 1.331 2.535 1.054
H21 -0.205 2.451 -2.326
H22 2.574 -0.063 -0.722
C23 0.428 -0.493 -0.833
H24 1.682 0.413 0.712
H25 1.158 -3.588 2.620
C26 0.866 2.760 0.092
C27 -1.199 1.274 0.028
H28 -0.983 3.093 1.173
C29 -1.758 -3.033 0.990
C30 -1.338 -2.028 0.126
C31 -0.024 -1.555 0.140
H32 0.714 -1.005 -1.757

SMILES: Fc1ccc([C@@H]2C[C@@H]3CCC[C@H]2C3)cc1


Positions:
H1 -2.172 -1.522 2.327
H2 -0.626 -2.267 -1.697
C3 -0.320 -0.356 0.160
C4 1.792 0.528 -2.833
H5 2.470 1.298 -3.170
C6 0.645 -1.559 -3.273
C7 0.312 -0.419 -1.161
N8 -1.151 -1.325 0.564
O9 -2.108 0.075 4.249
C10 1.507 -0.546 -3.655
H11 0.452 -2.380 -3.945
C12 -0.989 0.201 2.194
H13 0.412 1.528 1.123
H14 -0.980 2.234 4.819
N15 -1.535 -0.962 1.787
C16 1.187 0.583 -1.583
C17 -0.185 0.633 1.158
N18 -0.777 1.875 3.905
C19 0.050 -1.490 -2.021
H20 -0.129 2.359 3.315
C21 -1.343 0.702 3.537
F22 2.087 -0.609 -4.865
H23 1.404 1.420 -0.935

SMILES: NC(=O)c1cc(-c2ccc(F)cc2)n[nH]1


Positions:
H1 -2.408 -1.322 -2.167
C2 0.963 -3.512 -2.647
H3 1.037 -4.394 -3.267
C4 -0.143 2.549 2.953
C5 -1.715 -1.227 -1.339
N6 4.429 -4.021 -2.581
H7 -0.586 -1.200 1.113
H8 0.365 5.449 1.537
C9 -0.254 3.111 0.625
H10 -0.779 0.579 3.474
C11 0.051 3.484 1.932
C12 2.029 -1.801 -1.314
C13 -0.740 1.838 0.346
C14 -1.427 -0.505 1.080
H15 -0.109 3.820 -0.181
H16 0.429 5.061 3.151
C17 -0.936 0.900 1.357
H18 -0.976 1.577 -0.678
H19 -2.099 -0.796 1.891
C20 -0.380 -1.795 -1.579
H21 -1.163 -3.366 -2.816
H22 0.739 -0.323 -0.475
H23 -3.182 -0.281 -0.223
C24 -0.632 1.284 2.664
C25 3.397 -3.541 -2.367
C26 -0.268 -2.931 -2.391
C27 0.791 -1.230 -1.059
C28 2.118 -2.949 -2.102
N29 0.597 4.739 2.212
C30 -2.165 -0.657 -0.213
H31 0.090 2.818 3.975
H32 2.927 -1.357 -0.912

SMILES: N#Cc1ccc(/C=C\Cc2ccc(N)cc2)cc1


Positions:
C1 -0.462 1.967 0.498
B2 0.237 0.541 0.543
F3 0.080 -2.752 -1.265
H4 0.164 2.733 0.028
H5 1.137 0.409 1.307
F6 -0.744 2.396 1.768
F7 1.803 -1.428 -1.040
H8 0.854 -2.258 0.494
F9 -1.649 1.952 -0.184
H10 -1.242 -0.913 0.059
C11 -0.280 -0.603 -0.370
C12 0.622 -1.796 -0.465
H13 -0.521 -0.248 -1.374

SMILES: FC(F)BCC(F)F


Positions:
H1 0.021 0.839 1.764
C2 1.248 0.856 -2.003
H3 2.132 1.822 0.926
H4 -2.512 -2.369 0.843
H5 -0.579 -1.162 -1.884
O6 -1.644 -0.822 -0.223
C7 0.639 -1.689 -0.187
C8 1.244 1.828 0.286
C9 -2.050 -1.391 1.007
C10 0.010 1.769 1.185
H11 -1.366 1.051 0.032
O12 -1.193 1.899 0.463
H13 0.044 2.597 1.891
H14 -1.206 -1.504 1.691
H15 1.232 2.768 -0.265
H16 -2.777 -0.714 1.446
C17 1.493 -0.663 -0.083
H18 0.887 -2.615 0.319
H19 2.380 -0.795 0.530
C20 1.317 0.678 -0.681
H21 1.126 1.845 -2.423
H22 -1.089 -2.630 -1.041
C23 -0.685 -1.622 -0.906
H24 1.330 0.023 -2.688

SMILES: C=C(/C=C\COC)CCO


Positions:
C1 -0.320 2.214 1.144
C2 1.823 -1.243 0.831
H3 -0.548 -2.378 -1.055
C4 -0.424 -1.943 -0.060
H5 -0.895 -0.102 0.767
C6 0.979 -2.188 0.422
H7 -0.848 3.485 -0.416
C8 -0.959 2.434 -0.159
H9 -2.028 2.247 -0.028
H10 0.011 2.034 -2.123
C11 -0.378 1.557 -1.238
H12 -1.126 -2.475 0.586
H13 1.551 -0.196 0.843
H14 1.288 -3.228 0.434
H15 0.061 -0.349 -1.988
N16 -0.835 -0.556 -0.131
H17 2.814 -1.501 1.174
C18 -0.346 0.219 -1.161
N19 0.180 1.969 2.159

SMILES: C=CCN/C=C\CC#N


Positions:
C1 -0.835 0.337 3.525
C2 -0.503 1.238 1.271
H3 -0.620 -2.005 2.272
O4 1.848 0.864 -1.961
H5 -0.238 -2.347 -0.152
H6 -0.222 1.888 -0.753
C7 -0.301 1.045 -0.086
N8 -1.008 0.499 4.659
H9 -0.586 2.237 1.673
C10 -0.528 -1.158 1.609
O11 1.326 -0.245 -3.855
Cl12 -0.904 -1.625 -2.755
C13 -0.617 0.137 2.122
C14 -0.190 -0.248 -0.589
H15 2.564 1.143 -2.542
C16 -0.310 -1.350 0.254
N17 0.026 -0.441 -1.981
C18 1.097 0.032 -2.710

SMILES: N#Cc1ccc(N(Cl)C(=O)O)cc1


Positions:
H1 -1.313 -0.867 2.041
C2 -1.568 2.853 3.354
H3 -0.809 3.529 2.964
H4 3.082 -0.684 -3.043
H5 1.246 1.189 -2.097
C6 0.686 0.126 -0.354
H7 2.624 -1.571 -1.579
C8 2.419 -1.449 -2.641
N9 -0.473 0.001 0.370
H10 -1.234 -2.104 -1.950
C11 -0.452 -0.265 1.764
H12 -0.043 -3.243 -2.574
H13 -1.346 0.293 -0.030
H14 0.245 -2.440 -1.021
C15 -1.618 1.626 2.497
O16 -0.467 0.935 2.563
H17 0.483 -0.751 2.014
C18 -0.166 -2.311 -2.023
O19 1.780 -0.083 0.137
H20 -0.492 0.903 -1.985
P21 0.678 -0.981 -2.967
H22 -2.536 3.339 3.348
H23 -1.281 2.586 4.368
H24 2.622 -2.381 -3.168
O25 -2.554 1.285 1.816
C26 0.488 0.462 -1.804

SMILES: CC(=O)OCNC(=O)CP(C)C